# Enthalpies of isomers (calculated, isolated molecules, 298.15 K)

## C14H21NO4S3 (±0.014 eV)

isomer	ΔH relative to the lowest isomer listed (eV)
COC(=O)[C@H](C)O[C@H]1C[C@H](CCO)S[C@@H](Sc2ccns2)C1	0.184
COC(=O)[C@H](C)O[C@H]1C[C@@H](CCO)S[C@@H](Sc2ccns2)C1	0.183
COC(=O)[C@H](C)O[C@H]1C[C@@H](CCO)S[C@H](Sc2ccns2)C1	0.065
COC(=O)[C@H](C)O[C@H]1C[C@H](CCO)S[C@H](Sc2ccns2)C1	0.000

## C9H10BrClO2 (±0.02 eV)

isomer	ΔH relative to the lowest isomer listed (eV)
CO[C@](O)(CBr)c1ccc(Cl)cc1	0.042
CO[C@](O)(Br)Cc1ccc(Cl)cc1	0.000

## C13H16O2 (±0.011 eV)

isomer	ΔH relative to the lowest isomer listed (eV)
C=C[C@H](OC/C=C\C)Oc1ccccc1	0.022
C=C[C@H](OC/C=C/C)Oc1ccccc1	0.000

## C9H17F2NO3S (±0.011 eV)

isomer	ΔH relative to the lowest isomer listed (eV)
CS(=O)(=O)[C@H]1CCCN(CCO)[C@H]1C(F)F	0.012
CS(=O)(=O)[C@H]1CCCN(CCO)[C@@H]1C(F)F	0.000

## C13H18O (±0.01 eV)

isomer	ΔH relative to the lowest isomer listed (eV)
O[C@H]1CCCC[C@H]1Cc1ccccc1	0.007
O[C@H]1CCCC[C@@H]1Cc1ccccc1	0.000

## C12H15NO (±0.01 eV)

isomer	ΔH relative to the lowest isomer listed (eV)
C=CCN(C)/C=C\Oc1ccccc1	0.004
C=CCN(C)/C=C/Oc1ccccc1	0.000

## C11H7N5O4 (±0.013 eV)

isomer	ΔH relative to the lowest isomer listed (eV)
N#Cc1cccc(Oc2nnc(/C=N\OC(=O)O)[nH]2)c1	0.019
N#Cc1cccc(Oc2nnc(/C=N/OC(=O)O)[nH]2)c1	0.000

## C15H26N2S2 (±0.013 eV)

isomer	ΔH relative to the lowest isomer listed (eV)
S[C@H]1CCC[C@H](/N=C\[C@H]2SCC[C@@H]3CCCC[C@H]32)N1	0.238
S[C@H]1CCC[C@H](/N=C/[C@@H]2SCC[C@H]3CCCC[C@@H]32)N1	0.230
S[C@H]1CCC[C@H](/N=C/[C@H]2SCC[C@H]3CCCC[C@@H]32)N1	0.060
S[C@H]1CCC[C@H](/N=C/[C@H]2SCC[C@@H]3CCCC[C@@H]32)N1	0.000